Distorted molecules: calculated positions (Å) and forces (kcal/mol/Å, ±0.2); atoms in the order of the SMILES, hydrogens last

C=CCN/C=C/OC:

Energy above the relaxed shape: 9.4 kcal/mol

19
positions, forces
C -0.187 -0.165 -3.487 -35.6 -37.9 -31.0
C 0.626 0.530 -2.752 39.4 42.5 4.2
C 0.703 0.503 -1.272 -0.7 24.2 4.9
N -0.381 -0.207 -0.682 -9.6 -5.4 19.7
C -0.416 -0.208 0.740 -21.0 -21.2 -8.7
C 0.601 0.188 1.524 -82.8 -42.2 43.1
O 0.637 0.031 2.903 -13.6 7.1 -16.1
C -0.561 -0.465 3.464 27.9 -55.2 32.5
H -0.874 -0.904 -3.052 6.9 9.3 -5.7
H -0.167 -0.089 -4.577 -1.5 -0.1 9.8
H 1.314 1.236 -3.266 -9.8 -12.2 12.3
H 1.626 0.043 -0.969 12.7 -9.3 3.1
H 0.774 1.542 -0.866 -1.4 -6.9 -7.8
H -1.274 0.049 -1.089 4.0 0.2 3.8
H -1.321 -0.745 1.130 24.6 19.0 -6.0
H 1.450 0.574 1.184 75.5 36.6 -29.9
H -0.387 -0.491 4.574 -4.6 1.6 -25.8
H -0.744 -1.542 3.129 5.1 28.5 7.8
H -1.442 0.087 3.263 -15.5 21.2 -10.4

CC(=O)N(C)CCC(=O)O:

Energy above the relaxed shape: 30.0 kcal/mol

21
positions, forces
C 1.931 1.970 0.200 5.5 -13.8 6.1
C 1.331 0.672 0.686 66.4 -107.2 53.3
O 2.171 -0.403 1.236 -108.1 133.4 -69.1
N -0.020 0.537 0.599 37.0 -9.6 7.4
C -0.889 1.563 0.047 -0.2 4.0 -0.8
C -0.586 -0.721 1.061 -4.0 -6.1 2.2
C -0.310 -1.884 0.122 -0.3 1.0 -1.2
C -1.020 -1.749 -1.192 0.6 -2.6 -0.4
O -1.853 -0.921 -1.463 -0.3 1.4 -0.3
O -0.636 -2.698 -2.070 -0.5 1.3 1.5
H 1.616 2.202 -0.817 -0.6 -1.7 0.0
H 1.631 2.799 0.840 -0.5 -0.8 1.1
H 3.009 1.866 0.235 0.4 0.6 -0.2
H -0.969 1.495 -1.037 1.0 -1.1 0.6
H -1.885 1.434 0.461 0.4 -1.0 0.3
H -0.532 2.551 0.322 0.3 -0.6 0.1
H -1.659 -0.579 1.175 0.2 0.4 -0.6
H -0.153 -0.957 2.031 1.5 1.1 -0.9
H 0.760 -1.980 -0.051 1.2 0.6 0.8
H -0.638 -2.822 0.575 0.1 0.6 0.4
H -1.157 -2.554 -2.869 0.0 -0.1 -0.3

C#CC[C@H](Cc1ccc(C(F)(F)F)cc1)N=O:

Energy above the relaxed shape: 11.9 kcal/mol

27
positions, forces
C -4.019 -0.180 -0.562 6.3 -1.7 -3.4
C -2.999 -0.038 -1.194 11.4 12.3 -6.9
C -1.741 0.200 -1.953 12.7 -19.2 41.3
C -0.956 -1.151 -2.042 -31.0 11.5 -4.6
C -0.573 -1.771 -0.647 52.5 -5.3 -78.2
C 0.251 -0.837 0.126 -7.5 31.6 59.0
C 1.627 -0.647 -0.016 -17.4 -55.0 -59.7
C 2.343 0.207 0.733 50.4 23.7 5.9
C 1.697 0.910 1.726 56.6 34.8 19.1
C 2.489 1.931 2.548 -18.3 -20.7 2.8
F 2.138 1.841 3.846 8.0 -1.9 -1.1
F 2.215 3.179 2.195 1.3 9.9 -8.0
F 3.807 1.754 2.450 -1.6 1.3 2.4
C 0.383 0.764 1.983 -46.6 -7.9 -10.6
C -0.360 -0.089 1.163 -17.6 -14.8 -4.5
N 0.243 -1.030 -2.893 17.1 4.9 -5.0
O 0.502 0.089 -3.300 -10.2 -16.4 9.6
H -4.913 -0.320 -0.008 -0.9 -0.2 0.0
H -1.081 0.949 -1.425 -19.4 -15.6 -12.1
H -1.950 0.562 -2.936 -3.4 6.1 -13.8
H -1.586 -1.902 -2.594 12.9 12.2 11.5
H 0.016 -2.677 -0.918 -8.1 10.1 8.1
H -1.456 -2.073 -0.206 -39.5 -9.6 27.8
H 2.104 -1.249 -0.807 -0.2 10.0 10.5
H 3.435 0.354 0.527 -29.4 -3.9 8.8
H -0.118 1.346 2.739 1.1 -0.5 4.1
H -1.449 -0.224 1.341 20.8 4.4 -3.2

COC(=O)CC(=O)Cc1ccc(C)cc1:

Energy above the relaxed shape: 73.8 kcal/mol

29
positions, forces
C -3.575 -1.649 -0.830 -78.8 160.1 -40.8
O -3.002 -0.401 -0.252 6.8 -17.8 23.7
C -2.297 -0.599 0.897 23.4 -80.5 5.2
O -2.067 -1.781 1.340 -21.3 105.5 -29.8
C -1.737 0.738 1.471 -15.4 -7.2 -62.4
C -0.745 0.544 2.588 -0.5 -29.4 -64.8
O -0.939 1.074 3.609 -12.9 42.5 84.5
C 0.454 -0.291 2.329 45.7 9.5 8.4
C 1.080 0.026 0.967 -34.3 -22.8 55.5
C 0.855 -0.890 0.008 90.1 26.7 -144.5
C 1.554 -0.651 -1.359 -31.5 62.5 85.2
C 2.185 0.631 -1.598 -10.1 -96.0 -20.8
C 2.822 0.949 -2.965 -265.7 -174.7 -19.5
C 2.303 1.426 -0.500 18.9 63.0 -2.1
C 1.762 1.195 0.734 3.1 1.3 -2.3
H -4.331 -1.193 -1.643 45.1 -28.6 37.0
H -2.854 -2.183 -1.217 81.4 -66.2 -45.0
H -4.142 -2.082 -0.129 -40.0 -44.5 59.0
H -1.280 1.288 0.536 -17.4 -22.7 43.3
H -2.608 1.313 1.815 10.0 -1.1 -0.1
H 1.197 -0.093 3.145 -16.2 -0.6 -13.9
H 0.207 -1.344 2.401 -5.6 -2.4 -4.3
H 0.462 -1.845 0.054 -26.1 -34.4 19.5
H 1.433 -1.362 -2.120 -1.3 -21.0 -21.5
H 3.491 1.524 -2.863 215.6 180.7 22.9
H 1.964 1.383 -3.566 27.0 -2.2 10.4
H 3.055 0.029 -3.494 9.4 1.0 3.9
H 2.820 2.380 -0.657 -2.4 -5.9 4.8
H 1.870 1.925 1.508 2.9 5.2 8.6

C=C(C)c1cccnc1S(C)(=O)=O:

Energy above the relaxed shape: 6.8 kcal/mol

24
positions, forces
C -2.065 -1.104 -1.193 0.7 -0.1 0.6
C -1.251 -1.259 -0.149 0.2 -0.6 -0.7
C -1.671 -1.884 1.147 -0.7 -0.2 0.1
C 0.164 -0.808 -0.225 7.3 0.9 -0.3
C 1.197 -1.738 -0.347 39.3 -7.7 -3.9
C 2.577 -1.363 -0.440 -124.4 106.9 15.7
C 2.770 0.057 -0.386 13.8 -35.6 -2.9
N 1.807 0.970 -0.253 2.2 -8.6 -0.5
C 0.555 0.532 -0.170 -1.8 -0.7 0.1
S -0.682 1.811 0.046 -0.2 0.4 0.2
C 0.269 3.231 0.481 0.2 0.0 0.3
O -1.484 1.445 1.179 0.3 0.0 -0.1
O -1.306 2.064 -1.219 0.2 -0.2 -0.1
H -1.735 -0.617 -2.099 0.1 0.0 -0.3
H -3.092 -1.438 -1.144 -0.3 0.0 0.0
H -2.696 -2.246 1.086 0.3 0.2 0.0
H -1.020 -2.720 1.409 0.1 0.0 0.1
H -1.607 -1.147 1.948 0.1 0.0 0.0
H 0.956 -2.792 -0.387 -3.6 -0.5 0.3
H 3.324 -2.010 -0.535 66.4 -57.8 -8.5
H 3.781 0.436 -0.453 -0.1 3.6 0.1
H 0.935 3.488 -0.334 -0.2 0.1 0.1
H -0.480 4.005 0.640 0.2 -0.2 0.0
H 0.821 3.033 1.394 -0.3 0.1 -0.3

COC/C=C(/C)P(C)C:

Energy above the relaxed shape: 8.4 kcal/mol

24
positions, forces
C -1.165 0.161 3.170 -33.7 -6.0 13.6
O -1.494 1.389 2.573 -20.0 0.8 15.2
C -0.784 1.626 1.412 42.7 -17.7 -6.0
C -1.184 0.752 0.294 -43.7 -38.4 -41.2
C -0.438 -0.080 -0.508 -36.8 24.3 15.4
C -1.132 -0.895 -1.592 25.0 4.4 5.1
P 1.357 -0.099 -0.329 11.6 -2.6 5.2
C 1.842 0.913 -1.802 32.6 -54.3 9.8
C 1.750 -1.787 -0.945 9.0 17.6 -2.1
H -0.122 0.134 3.382 21.6 -3.2 7.8
H -1.423 -0.699 2.540 0.9 3.4 -0.7
H -1.771 0.091 4.105 14.7 1.5 -16.3
H 0.302 1.456 1.583 -7.9 8.7 0.6
H -0.952 2.638 1.141 -2.2 23.3 -3.0
H -2.328 0.737 0.109 42.2 1.6 6.4
H -0.985 -1.955 -1.404 -2.6 -3.1 0.8
H -2.187 -0.684 -1.662 -6.0 3.2 0.4
H -0.641 -0.695 -2.552 -6.2 -0.1 0.2
H 2.958 0.828 -1.877 -23.9 3.8 -4.6
H 1.337 0.535 -2.675 1.2 0.8 -11.6
H 1.567 1.885 -1.588 -10.6 48.2 4.8
H 1.405 -1.954 -1.949 -4.1 -3.4 -10.5
H 2.822 -1.920 -0.917 8.0 1.5 -1.8
H 1.348 -2.518 -0.287 -11.8 -14.0 12.4

N#CC[C@H](F)Cl:

Energy above the relaxed shape: 0.8 kcal/mol

9
positions, forces
N 2.567 -0.331 0.669 19.0 -8.4 3.8
C 1.479 0.023 0.576 -13.7 10.8 -6.6
C 0.120 0.506 0.396 -21.7 12.2 7.0
C -0.688 -0.448 -0.479 11.6 8.1 -5.0
F -0.154 -0.417 -1.735 -1.7 -3.5 0.9
Cl -2.370 0.057 -0.575 -1.7 1.0 2.0
H -0.383 0.569 1.375 6.2 0.1 -7.6
H 0.098 1.524 -0.054 3.4 -17.5 5.6
H -0.655 -1.466 -0.113 -1.3 -2.7 -0.1

O=CC1CCC1:

Energy above the relaxed shape: 94.4 kcal/mol

14
positions, forces
O -0.079 -2.513 -0.645 98.5 162.3 -99.3
C 0.616 -1.303 -1.217 -116.1 -97.1 234.2
C 0.843 0.006 -0.141 -86.4 -100.0 -50.0
C 0.199 -0.195 1.255 48.3 29.8 -15.2
C -0.955 0.553 0.776 -116.4 0.1 -56.3
C -0.201 1.127 -0.450 -44.6 -107.6 -58.4
H 1.068 -1.121 -2.102 22.4 -10.7 -77.6
H 1.814 0.185 -0.337 79.9 23.6 -1.0
H 0.694 0.317 2.064 12.8 12.7 0.1
H 0.060 -1.138 1.616 -10.4 -63.4 9.3
H -1.411 1.292 1.399 -5.1 8.6 14.1
H -1.909 -0.150 0.391 62.0 37.9 22.1
H 0.371 1.914 -0.336 44.3 109.0 24.2
H -0.627 1.160 -1.549 10.6 -5.3 53.9